# Calculated conformers of O=C(Nc1ccncc1)N[C@H](Cc1cnn[nH]1)C[C@H]1CCS1 (isolated molecules, atoms numbered as in the SMILES, hydrogens last, from a machine-learned potential, ±0.4 kJ/mol)

conformer: shape | relative energy (kJ/mol)
1: O1-C2-N3-C4 0°; C2-N3-C4-C5 -174°; O1-C2-N10-C11 -13°; C2-N10-C11-C12 -74°; N10-C11-C12-C13 -58° | 0.0
2: O1-C2-N3-C4 4°; C2-N3-C4-C5 11°; O1-C2-N10-C11 15°; C2-N10-C11-C12 -118°; N10-C11-C12-C13 60°; hydrogen bond N17-H···O1 1.94 Å | 4.2
3: O1-C2-N3-C4 -2°; C2-N3-C4-C5 -169°; O1-C2-N10-C11 5°; C2-N10-C11-C12 53°; N10-C11-C12-C13 40° | 5.6
4: O1-C2-N3-C4 -1°; C2-N3-C4-C5 180°; O1-C2-N10-C11 1°; C2-N10-C11-C12 -76°; N10-C11-C12-C13 172° | 8.1
5: O1-C2-N3-C4 2°; C2-N3-C4-C5 171°; O1-C2-N10-C11 -8°; C2-N10-C11-C12 -54°; N10-C11-C12-C13 -43° | 13.2